# Tautomeric equilibria (calculated, isolated molecules, 298.15 K, ±1.9 kJ/mol)

tautomer A                 tautomer B                 ΔH (A to B) (kJ/mol)  ΔG (A to B) (kJ/mol)  B at equilibrium (%)
CC(=O)NC1CCN(Cc2ccccc2)C1  CC(O)=NC1CCN(Cc2ccccc2)C1  44.3                  51.3                  <1
CC(=O)NC1CCN(Cc2ccccc2)C1  C=C(O)NC1CCN(Cc2ccccc2)C1  98.9                  106.8                 <1
CC(=O)NC1CCN(Cl)C1         CC(O)=NC1CCN(Cl)C1         45.9                  52.6                  <1
CC(=O)NC1CCN(Cl)C1         C=C(O)NC1CCN(Cl)C1         102.6                 108.0                 <1
CC(=O)NC1CCN(N)C1          CC(O)=NC1CCN(N)C1          43.0                  50.5                  <1
CC(=O)NC1CCN(N)C1          C=C(O)NC1CCN(N)C1          105.6                 109.7                 <1